**Tautomers (computed, gas phase, 298.15 K, machine-learned potential, ±0.5 kcal/mol)**

tautomer A: tautomer B, ΔH (A to B) (kcal/mol), ΔG (A to B) (kcal/mol)
O=[N+]([O-])C1C=NN=C1: O=[N+]([O-])c1cn[nH]c1, -28.8, -28.3
[O-][N+](O)=C1C=NN=C1: O=[N+]([O-])c1cn[nH]c1, -29.4, -29.1
CC(=O)OC1C=C(O)N(F)CC1: CC(=O)OC1CCN(F)C(=O)C1, -14.5, -14.4
C=C(O)OC1C=C(O)N(F)CC1: CC(=O)OC1CCN(F)C(=O)C1, -41.5, -42.3
C=C(O)OC1CCN(F)C(=O)C1: CC(=O)OC1CCN(F)C(=O)C1, -27.0, -27.6
COC(=O)c1ccc2[nH]c([N+](=O)[O-])nc2c1: COC(=O)c1ccc2nc([N+](=O)[O-])[nH]c2c1, 0.1, 0.2
COC(O)=c1ccc2c(c1)N=C([N+](=O)[O-])N=2: COC(=O)c1ccc2nc([N+](=O)[O-])[nH]c2c1, -40.8, -40.5
COC(=O)C1C=CC2=NC([N+](=O)[O-])=NC2=C1: COC(=O)c1ccc2nc([N+](=O)[O-])[nH]c2c1, -39.1, -38.5
ON=C=C1NN=NS1: ON=Cc1nnns1, -40.5, -39.0
ON=C=C1N=NNS1: ON=Cc1nnns1, -47.7, -46.2
O=NCc1nnns1: ON=Cc1nnns1, -18.9, -18.1
O=NC=C1N=NNS1: ON=Cc1nnns1, -33.2, -32.2
CC(C)(C)CC(O)=NCc1ccccc1: CC(C)(C)CC(=O)NCc1ccccc1, -14.2, -14.5
CC(C)(C)C=C(O)NCc1ccccc1: CC(C)(C)CC(=O)NCc1ccccc1, -28.1, -27.9
C=C(O)OCC(=O)OCSC: CSCOC(=O)COC(C)=O, -27.5, -27.6
CSCOC(O)=COC(C)=O: CSCOC(=O)COC(C)=O, -25.4, -25.3
C=C(O)OC=C(O)OCSC: CSCOC(=O)COC(C)=O, -53.7, -53.3